## Reaction enthalpies from bond strengths (computed, isolated molecules, 298.15 K, bond dissociation enthalpies in kJ/mol, ±2 kJ/mol)

C=CCC(O)COS(=O)(=O)O + chlorine, ClCl -> O=S(=O)(O)OCCl + C=CCC(O)Cl
Broken: C-C in C=CCC(O)COS(=O)(=O)O 387.7, Cl-Cl in chlorine, ClCl 242.0
Formed: C-Cl in O=S(=O)(O)OCCl 351.4, C-Cl in C=CCC(O)Cl 351.7
ΔH = 629.7 - 703.1 = -73.4 kJ/mol

C=CCC(O)CS + water, O -> C=CCC(O)CO + hydrogen sulfide, S
Broken: C-S in C=CCC(O)CS 319.6, O-H in water, O 496.4
Formed: C-O in C=CCC(O)CO 404.1, S-H in hydrogen sulfide, S 380.5
ΔH = 816.0 - 784.6 = 31.4 kJ/mol

CC(=O)CC(O)CC(C)C + ammonia, N -> CC(=O)CC(N)CC(C)C + water, O
Broken: C-O in CC(=O)CC(O)CC(C)C 409.6, N-H in ammonia, N 448.6
Formed: C-N in CC(=O)CC(N)CC(C)C 364.2, O-H in water, O 496.4
ΔH = 858.2 - 860.6 = -2.4 kJ/mol

CC(=O)CC(O)CC1CC1 + water, O -> OCC(O)CC1CC1 + acetaldehyde, CC=O
Broken: C-C in CC(=O)CC(O)CC1CC1 362.3, O-H in water, O 496.4
Formed: C-O in OCC(O)CC1CC1 404.4, C-H in acetaldehyde, CC=O 372.9
ΔH = 858.7 - 777.3 = 81.4 kJ/mol